Vibrations, computed (gas phase, harmonic)

CNc1ccnc(/N=N/c2nnnc(C(C)=O)c2C(N)=O)n1, C11H11N9O2

Vibrational wavenumbers, cm⁻¹: 18, 31, 39, 51, 63, 73, 94, 105, 121, 129, 146, 161, 172, 188, 212, 235, 259, 289, 298, 322, 346, 351, 385, 445, 460, 487, 494, 518, 560, 578, 588, 612, 633, 643, 654, 669, 723, 738, 766, 794, 829, 845, 849, 883, 960, 971, 988, 998, 1003, 1008, 1040, 1097, 1111, 1124, 1126, 1163, 1175, 1183, 1250, 1260, 1285, 1301, 1367, 1373, 1398, 1413, 1421, 1459, 1471, 1481, 1489, 1490, 1523, 1550, 1559, 1577, 1595, 1618, 1627, 1658, 1751, 1781, 3049, 3056, 3125, 3128, 3159, 3168, 3186, 3209, 3517, 3682, 3688
Zero-point energy: 149.3 kcal/mol
Entropy at 298.15 K (vibrations below 60 cm^-1 counted as 60): 627.6 J/(mol K)
Rotational constants (GHz): 0.728, 0.129, 0.113

CNc1ccnc(/N=N\c2nnnc(C(C)=O)c2C(N)=O)n1, C11H11N9O2

Vibrational wavenumbers, cm⁻¹: 24, 26, 36, 54, 82, 87, 96, 113, 125, 132, 138, 149, 157, 199, 216, 223, 250, 291, 312, 350, 363, 381, 418, 442, 455, 474, 498, 529, 559, 579, 596, 617, 627, 653, 674, 698, 718, 747, 777, 786, 825, 840, 853, 891, 920, 970, 974, 1000, 1004, 1006, 1043, 1096, 1108, 1124, 1144, 1162, 1173, 1178, 1247, 1256, 1278, 1288, 1362, 1374, 1399, 1403, 1425, 1459, 1474, 1476, 1489, 1490, 1523, 1560, 1566, 1574, 1604, 1620, 1648, 1660, 1764, 1776, 3048, 3057, 3125, 3128, 3160, 3172, 3191, 3213, 3457, 3678, 3685
Zero-point energy: 149.5 kcal/mol
Entropy at 298.15 K (vibrations below 60 cm^-1 counted as 60): 620.0 J/(mol K)
Rotational constants (GHz): 0.583, 0.181, 0.170

CNc1ccnc(NS(=O)(=O)c2nccc(C(F)F)n2)c1, C11H11F2N5O2S

Vibrational wavenumbers, cm⁻¹: 16, 25, 30, 36, 87, 97, 109, 121, 141, 170, 187, 205, 233, 244, 258, 302, 304, 333, 338, 348, 376, 442, 453, 460, 470, 554, 564, 569, 579, 623, 626, 663, 674, 698, 757, 776, 781, 811, 818, 864, 870, 914, 936, 983, 998, 1006, 1008, 1013, 1102, 1108, 1115, 1124, 1147, 1158, 1184, 1190, 1215, 1238, 1266, 1284, 1293, 1304, 1350, 1367, 1388, 1403, 1412, 1452, 1461, 1486, 1487, 1498, 1503, 1532, 1564, 1603, 1628, 1628, 1663, 3021, 3089, 3126, 3147, 3176, 3194, 3196, 3234, 3239, 3562, 3666
Zero-point energy: 145.3 kcal/mol
Entropy at 298.15 K (vibrations below 60 cm^-1 counted as 60): 590.4 J/(mol K)
Rotational constants (GHz): 0.344, 0.254, 0.193